Distorted molecules, computed forces (eV/Å, ±0.009) and positions (Å). Atoms in the order of the SMILES, hydrogens last

COOCOC(C)=O

Energy above the relaxed shape: 8.585 eV

16
forces, positions
C -3.389 4.222 -10.313 -1.629 -1.173 1.872
O 1.699 -2.201 -0.126 -1.753 0.416 1.713
O -1.790 -1.554 2.752 -0.276 0.910 1.501
C -5.777 26.541 27.282 -0.131 1.442 0.198
O 4.380 -22.801 -27.619 0.089 0.735 -0.532
C 1.013 -1.859 2.686 1.358 0.302 -0.929
C -0.986 -1.906 -0.758 1.339 -0.673 -2.092
O -0.286 0.051 -2.357 2.207 0.450 -0.076
H 3.073 -1.513 5.449 -1.000 -1.312 2.579
H 2.656 -0.319 1.257 -2.767 -1.398 1.664
H -2.523 0.401 3.091 -0.896 -1.454 0.789
H -1.314 0.126 -0.654 0.842 2.026 0.568
H 1.947 -2.428 -2.096 -1.067 2.360 0.376
H 0.971 0.193 0.884 0.941 -0.270 -3.062
H -1.655 1.024 -0.080 2.364 -1.183 -2.167
H 1.984 2.025 0.600 0.502 -1.542 -1.979

CS[C@H](CO)Cc1ccco1

Energy above the relaxed shape: 0.348 eV

23
forces, positions
C -0.004 0.000 0.007 -0.855 2.061 -0.038
S -0.016 -0.007 0.005 -1.753 0.624 0.577
C 0.021 0.000 0.001 -1.062 -0.699 -0.460
C -0.016 0.016 0.045 -2.173 -1.710 -0.712
O 0.012 -0.023 -0.028 -3.242 -1.169 -1.454
C -0.304 -0.234 0.560 0.153 -1.378 0.178
C -1.127 -0.968 0.247 1.285 -0.451 0.407
C -0.090 -0.092 -0.100 1.853 0.076 1.522
C -0.429 -0.409 -0.758 2.871 0.979 1.071
C -1.208 -1.082 -1.030 2.841 0.930 -0.282
O 3.301 2.946 1.258 1.786 -0.024 -0.751
H 0.007 -0.003 -0.006 0.207 1.983 0.180
H 0.010 -0.002 -0.004 -1.016 2.179 -1.106
H -0.006 0.005 -0.004 -1.263 2.924 0.483
H 0.002 0.005 0.011 -0.781 -0.249 -1.414
H 0.010 0.003 -0.013 -2.521 -2.114 0.247
H 0.008 -0.013 -0.015 -1.777 -2.539 -1.298
H -0.001 0.022 0.018 -3.497 -0.352 -1.013
H 0.042 0.025 0.002 0.475 -2.196 -0.472
H -0.093 -0.069 -0.007 -0.137 -1.808 1.137
H -0.022 -0.018 -0.016 1.568 -0.143 2.535
H 0.032 0.027 -0.061 3.533 1.577 1.672
H -0.127 -0.128 -0.112 3.411 1.416 -1.052

C=C/C=C(\CC(C)=O)C(=O)c1ccc(C#N)cc1

Energy above the relaxed shape: 5.156 eV

31
forces, positions
C -1.313 -4.097 0.406 1.634 -0.489 3.731
C -0.080 -2.304 2.100 0.736 -0.984 2.841
C -2.842 -3.696 -3.055 0.250 -0.119 1.795
C 0.144 1.000 -0.262 -0.622 -0.682 0.828
C 0.264 3.898 0.516 -1.364 -2.132 0.755
C 3.499 0.690 4.726 -1.094 -2.732 -0.654
C 0.180 0.633 -6.072 -1.783 -4.013 -0.673
O -2.208 -0.763 -0.484 -0.096 -2.335 -1.260
C -4.866 -6.394 5.300 -1.179 0.363 -0.331
O 3.856 1.813 -1.149 -2.445 0.175 -0.453
C 1.861 1.015 -2.580 -0.286 1.354 -0.673
C -0.656 -0.903 1.572 1.074 1.038 -0.968
C 5.244 1.586 -3.149 1.817 2.028 -1.503
C -6.102 -3.985 5.211 1.374 3.295 -1.947
C 7.314 8.110 -6.528 2.135 4.293 -2.322
N -3.980 -4.481 4.125 2.832 5.108 -2.971
C 3.365 -1.406 -1.900 -0.009 3.577 -1.508
C -1.458 0.735 -0.148 -0.797 2.575 -1.048
H 1.530 3.867 -0.264 1.911 0.431 3.481
H -0.423 0.323 -0.707 2.089 -1.024 4.581
H 1.019 3.490 -0.711 0.325 -2.151 2.993
H 0.531 0.450 0.722 0.573 0.865 1.533
H 0.472 -0.260 -0.281 -2.437 -1.871 0.887
H 0.272 0.365 -1.287 -1.141 -2.791 1.638
H -0.217 -0.761 -0.481 -2.767 -3.665 -1.011
H -1.131 -0.174 0.370 -1.216 -4.573 -1.456
H 0.119 -1.055 2.968 -1.962 -4.582 0.145
H -0.902 0.880 -0.447 1.569 0.081 -0.671
H -2.712 -0.643 1.306 2.973 1.941 -1.854
H -1.269 2.346 -0.440 -0.384 4.446 -1.887
H 0.489 -0.277 0.621 -1.881 2.746 -1.096

C=C[C@H](N/C=C\c1ccc(N)cc1)C1CC1

Energy above the relaxed shape: 3.268 eV

34
forces, positions
C 5.359 -0.647 -4.469 -4.111 1.026 1.896
C 2.073 10.233 6.632 -3.483 0.309 0.809
C 0.059 -0.015 0.941 -2.251 0.861 0.112
N -0.865 -0.878 1.763 -1.356 -0.273 -0.081
C 0.221 -1.211 0.331 -0.820 -0.855 1.096
C -5.278 0.906 4.500 0.424 -1.497 1.171
C 5.103 -0.233 0.704 1.353 -1.594 0.178
C -0.472 -0.043 -1.065 1.119 -1.795 -1.147
C 1.614 0.204 -2.074 2.138 -1.921 -2.052
C -2.124 -0.737 -0.674 3.535 -1.795 -1.660
N -5.705 1.113 -5.078 4.569 -1.846 -2.581
C -2.463 0.502 1.619 3.813 -1.680 -0.314
C -0.821 -0.808 -7.604 2.731 -1.575 0.635
C -2.190 -1.888 1.721 -1.501 2.051 0.767
C -1.685 0.937 1.127 -1.952 3.444 0.395
C 4.844 1.664 4.098 -0.709 2.912 -0.077
H -0.916 -1.057 -0.264 -3.593 1.939 2.287
H -2.686 -0.835 1.500 -4.959 0.616 2.253
H -3.621 -6.749 -3.311 -3.905 -0.428 0.430
H 0.134 0.022 -0.200 -2.586 1.184 -0.875
H 1.832 0.397 -1.589 -0.652 -0.018 -0.690
H 1.454 0.173 -1.169 -1.586 -0.913 1.944
H -0.190 0.732 -1.774 0.636 -1.934 2.212
H -0.191 -0.058 -0.117 0.103 -1.888 -1.487
H 0.932 0.182 1.821 1.824 -2.064 -3.154
H 0.840 1.292 2.564 4.279 -2.317 -3.524
H 5.060 -2.355 2.052 5.336 -2.211 -2.252
H 0.690 -0.077 0.031 4.804 -1.574 0.062
H 0.930 0.621 5.225 3.002 -1.453 1.560
H -0.081 0.269 -1.544 -1.232 1.871 1.852
H 0.053 0.294 0.492 -2.751 3.482 -0.347
H -0.321 -0.424 -0.871 -1.916 4.193 1.208
H -2.063 -0.594 -1.351 0.275 3.286 0.459
H 0.476 -0.931 -3.969 -0.557 2.707 -1.034

C[S@](=O)/C(O)=C/C(=O)CB(O)O

Energy above the relaxed shape: 2.269 eV

21
forces, positions
C -1.497 2.531 1.038 -1.997 -0.363 3.441
S 2.275 -2.701 -0.513 -2.628 0.390 1.900
O -1.024 0.368 0.070 -3.696 -0.514 1.464
C -0.198 0.195 -0.277 -1.149 -0.320 0.933
O -6.344 2.958 4.692 -0.933 -1.662 0.972
C 1.731 -3.457 0.780 -0.461 0.546 0.138
C -2.280 2.103 -0.765 0.783 0.016 -0.542
O 0.201 -0.895 0.473 1.057 -1.171 -0.611
C 4.482 -3.517 2.503 1.514 1.027 -1.352
B -0.084 7.319 -2.785 1.987 0.435 -2.699
O -0.208 -7.299 0.806 2.024 -0.745 -3.090
O -1.600 1.205 6.700 2.245 1.419 -3.761
H 0.676 -0.082 -0.129 -2.830 -0.133 4.140
H 0.148 0.452 -0.047 -1.072 0.066 3.797
H 0.065 -2.093 -0.767 -1.899 -1.391 3.413
H 5.582 -1.414 -4.342 -0.256 -1.812 0.446
H -0.329 2.037 -0.189 -0.573 1.551 0.341
H -1.436 3.184 -0.127 1.156 1.962 -1.305
H -1.960 0.098 -1.253 2.566 1.070 -0.747
H 0.509 1.228 -1.600 1.783 -1.382 -2.326
H 1.292 -2.219 -4.268 2.477 1.089 -4.547

COC(=O)C[C@](N)(C#N)CO

Energy above the relaxed shape: 1.587 eV

21
forces, positions
C 6.030 0.914 -4.153 1.442 3.255 0.335
O -2.145 2.128 2.271 0.565 2.280 0.648
C 1.495 -4.340 -2.495 0.756 1.141 0.152
O -0.810 0.389 0.622 1.697 0.860 -0.591
C -1.048 0.263 1.344 -0.243 0.107 0.602
C 0.494 0.964 0.737 -0.381 -1.192 -0.212
N 3.380 0.157 -2.834 0.865 -1.914 -0.111
C 0.491 -0.030 -0.575 -0.840 -0.835 -1.561
N -0.228 0.024 -0.063 -1.144 -0.583 -2.648
C 0.447 -0.327 2.581 -1.462 -2.068 0.390
O -0.919 0.502 1.375 -2.709 -1.490 0.376
H -2.655 0.036 0.117 2.595 3.037 0.581
H -1.047 0.986 1.164 1.231 4.220 0.670
H -0.845 -0.554 2.099 1.601 3.397 -0.834
H 0.490 -0.180 -0.595 -1.232 0.570 0.803
H 0.231 -0.141 -0.305 0.053 -0.178 1.624
H 0.046 1.942 1.221 0.846 -2.797 -0.732
H -3.314 -2.328 1.360 1.741 -1.241 -0.526
H 0.150 -0.864 -0.357 -1.466 -3.001 -0.129
H 0.004 0.368 -2.201 -1.255 -2.274 1.525
H -0.248 0.090 -1.316 -3.020 -1.308 -0.488

C=C[C@H](N/C=C/N(C)C)[C@@H]1CO1

Energy above the relaxed shape: 0.657 eV

28
forces, positions
C 6.794 6.972 -5.000 -1.300 -3.016 -0.202
C -0.559 -2.863 1.532 -1.551 -1.751 -0.754
C 0.164 -0.314 0.171 -0.595 -0.835 -1.456
N -0.038 -0.049 0.043 -0.595 0.486 -0.826
C 0.006 0.004 -0.003 -0.090 0.522 0.493
C 0.030 0.034 -0.002 0.897 1.341 0.885
N -0.017 -0.009 -0.004 1.434 1.447 2.174
C -0.007 0.008 -0.013 1.615 2.820 2.609
C 0.010 0.000 0.010 0.791 0.629 3.175
C -0.039 -0.039 -0.083 -1.021 -0.644 -2.885
C -0.027 0.021 0.016 -0.376 -1.372 -3.971
O -0.006 -0.018 0.027 -0.055 0.003 -3.722
H -4.463 -3.800 2.900 -1.940 -3.577 0.222
H -1.856 -0.115 0.496 -0.195 -3.301 -0.325
H -0.037 0.213 -0.095 -2.570 -1.389 -0.666
H 0.024 0.004 -0.013 0.406 -1.289 -1.454
H 0.000 -0.014 -0.016 -0.095 1.134 -1.422
H -0.008 -0.008 -0.001 -0.582 -0.152 1.179
H -0.014 -0.020 0.016 1.364 2.004 0.163
H 0.000 -0.002 0.009 2.211 2.836 3.519
H -0.001 -0.003 -0.003 2.146 3.378 1.839
H 0.008 -0.006 0.004 0.659 3.326 2.804
H -0.002 0.001 -0.006 1.309 0.758 4.124
H -0.003 0.003 -0.002 -0.268 0.891 3.314
H 0.001 -0.002 -0.006 0.850 -0.420 2.889
H 0.021 -0.006 0.010 -2.035 -0.283 -3.024
H 0.011 0.004 0.018 -0.917 -1.552 -4.891
H 0.006 -0.001 -0.004 0.416 -2.072 -3.735